# Bond lengths and angles (computed, isolated molecules, atoms numbered as in the SMILES, hydrogens last)

## Cc1ccc(CCCC#N)cc1

{"bond": "C1-C2", "length_angstrom": 1.503}
{"bond": "C2:C3", "length_angstrom": 1.393}
{"bond": "C3:C4", "length_angstrom": 1.392}
{"bond": "C4:C5", "length_angstrom": 1.393}
{"bond": "C5-C6", "length_angstrom": 1.505}
{"bond": "C6-C7", "length_angstrom": 1.530}
{"bond": "C7-C8", "length_angstrom": 1.531}
{"bond": "C8-C9", "length_angstrom": 1.463}
{"bond": "C9#N10", "length_angstrom": 1.156}
{"bond": "C5:C11", "length_angstrom": 1.396}
{"bond": "C11:C12", "length_angstrom": 1.389}
{"bond": "C12:C2", "length_angstrom": 1.396}
{"bond": "C1-H13", "length_angstrom": 1.091}
{"bond": "C1-H14", "length_angstrom": 1.089}
{"bond": "C1-H15", "length_angstrom": 1.088}
{"bond": "C3-H16", "length_angstrom": 1.083}
{"bond": "C4-H17", "length_angstrom": 1.083}
{"bond": "C6-H18", "length_angstrom": 1.091}
{"bond": "C6-H19", "length_angstrom": 1.091}
{"bond": "C7-H20", "length_angstrom": 1.091}
{"bond": "C7-H21", "length_angstrom": 1.090}
{"bond": "C8-H22", "length_angstrom": 1.089}
{"bond": "C8-H23", "length_angstrom": 1.090}
{"bond": "C11-H24", "length_angstrom": 1.084}
{"bond": "C12-H25", "length_angstrom": 1.083}

{"angle": "C1-C2-C3", "value_degrees": 121.1}
{"angle": "C1-C2-C12", "value_degrees": 120.8}
{"angle": "C3-C2-C12", "value_degrees": 118.0}
{"angle": "C2-C3-C4", "value_degrees": 121.1}
{"angle": "C3-C4-C5", "value_degrees": 120.8}
{"angle": "C4-C5-C6", "value_degrees": 121.3}
{"angle": "C4-C5-C11", "value_degrees": 118.1}
{"angle": "C6-C5-C11", "value_degrees": 120.5}
{"angle": "C5-C6-C7", "value_degrees": 112.3}
{"angle": "C6-C7-C8", "value_degrees": 113.0}
{"angle": "C7-C8-C9", "value_degrees": 111.7}
{"angle": "C8-C9-N10", "value_degrees": 178.0}
{"angle": "C5-C11-C12", "value_degrees": 121.0}
{"angle": "C11-C12-C2", "value_degrees": 121.0}

## Cc1ccc(CCS(C)(=O)=O)cc1

{"bond": "C1-C2", "length_angstrom": 1.502}
{"bond": "C2:C3", "length_angstrom": 1.393}
{"bond": "C3:C4", "length_angstrom": 1.391}
{"bond": "C4:C5", "length_angstrom": 1.392}
{"bond": "C5-C6", "length_angstrom": 1.504}
{"bond": "C6-C7", "length_angstrom": 1.527}
{"bond": "C7-S8", "length_angstrom": 1.785}
{"bond": "S8-C9", "length_angstrom": 1.767}
{"bond": "S8=O10", "length_angstrom": 1.436}
{"bond": "S8=O11", "length_angstrom": 1.435}
{"bond": "C5:C12", "length_angstrom": 1.395}
{"bond": "C12:C13", "length_angstrom": 1.389}
{"bond": "C13:C2", "length_angstrom": 1.396}
{"bond": "C1-H14", "length_angstrom": 1.088}
{"bond": "C1-H15", "length_angstrom": 1.091}
{"bond": "C1-H16", "length_angstrom": 1.089}
{"bond": "C3-H17", "length_angstrom": 1.083}
{"bond": "C4-H18", "length_angstrom": 1.082}
{"bond": "C6-H19", "length_angstrom": 1.092}
{"bond": "C6-H20", "length_angstrom": 1.089}
{"bond": "C7-H21", "length_angstrom": 1.090}
{"bond": "C7-H22", "length_angstrom": 1.091}
{"bond": "C9-H23", "length_angstrom": 1.086}
{"bond": "C9-H24", "length_angstrom": 1.086}
{"bond": "C9-H25", "length_angstrom": 1.088}
{"bond": "C12-H26", "length_angstrom": 1.084}
{"bond": "C13-H27", "length_angstrom": 1.083}

{"angle": "C1-C2-C3", "value_degrees": 121.1}
{"angle": "C1-C2-C13", "value_degrees": 120.8}
{"angle": "C3-C2-C13", "value_degrees": 118.0}
{"angle": "C2-C3-C4", "value_degrees": 121.1}
{"angle": "C3-C4-C5", "value_degrees": 120.7}
{"angle": "C4-C5-C6", "value_degrees": 120.9}
{"angle": "C4-C5-C12", "value_degrees": 118.3}
{"angle": "C6-C5-C12", "value_degrees": 120.7}
{"angle": "C5-C6-C7", "value_degrees": 113.6}
{"angle": "C6-C7-S8", "value_degrees": 114.7}
{"angle": "C7-S8-C9", "value_degrees": 105.7}
{"angle": "C7-S8-O10", "value_degrees": 108.1}
{"angle": "C7-S8-O11", "value_degrees": 106.7}
{"angle": "C9-S8-O10", "value_degrees": 108.3}

## Cc1ccc(CCc2ccc([N+](=O)[O-])cc2)cc1

{"bond": "C1-C2", "length_angstrom": 1.503}
{"bond": "C2:C3", "length_angstrom": 1.395}
{"bond": "C3:C4", "length_angstrom": 1.389}
{"bond": "C4:C5", "length_angstrom": 1.395}
{"bond": "C5-C6", "length_angstrom": 1.503}
{"bond": "C6-C7", "length_angstrom": 1.540}
{"bond": "C7-C8", "length_angstrom": 1.502}
{"bond": "C8:C9", "length_angstrom": 1.396}
{"bond": "C9:C10", "length_angstrom": 1.387}
{"bond": "C10:C11", "length_angstrom": 1.387}
{"bond": "C11-N12", "length_angstrom": 1.467}
{"bond": "N12=O13", "length_angstrom": 1.223}
{"bond": "N12-O14", "length_angstrom": 1.223}
{"bond": "C11:C15", "length_angstrom": 1.386}
{"bond": "C15:C16", "length_angstrom": 1.388}
{"bond": "C5:C17", "length_angstrom": 1.393}
{"bond": "C17:C18", "length_angstrom": 1.391}
{"bond": "C18:C2", "length_angstrom": 1.393}
{"bond": "C16:C8", "length_angstrom": 1.395}
{"bond": "C1-H19", "length_angstrom": 1.089}
{"bond": "C1-H20", "length_angstrom": 1.091}
{"bond": "C1-H21", "length_angstrom": 1.088}
{"bond": "C3-H22", "length_angstrom": 1.083}
{"bond": "C4-H23", "length_angstrom": 1.084}
{"bond": "C6-H24", "length_angstrom": 1.091}
{"bond": "C6-H25", "length_angstrom": 1.091}
{"bond": "C7-H26", "length_angstrom": 1.091}
{"bond": "C7-H27", "length_angstrom": 1.091}
{"bond": "C9-H28", "length_angstrom": 1.082}
{"bond": "C10-H29", "length_angstrom": 1.078}
{"bond": "C15-H30", "length_angstrom": 1.078}
{"bond": "C16-H31", "length_angstrom": 1.082}
{"bond": "C17-H32", "length_angstrom": 1.083}
{"bond": "C18-H33", "length_angstrom": 1.083}

{"angle": "C1-C2-C3", "value_degrees": 120.9}
{"angle": "C1-C2-C18", "value_degrees": 121.0}
{"angle": "C3-C2-C18", "value_degrees": 118.0}
{"angle": "C2-C3-C4", "value_degrees": 121.0}
{"angle": "C3-C4-C5", "value_degrees": 121.0}
{"angle": "C4-C5-C6", "value_degrees": 120.5}
{"angle": "C4-C5-C17", "value_degrees": 118.1}
{"angle": "C6-C5-C17", "value_degrees": 121.3}
{"angle": "C5-C6-C7", "value_degrees": 112.1}
{"angle": "C6-C7-C8", "value_degrees": 111.9}
{"angle": "C7-C8-C9", "value_degrees": 120.2}
{"angle": "C7-C8-C16", "value_degrees": 120.9}
{"angle": "C9-C8-C16", "value_degrees": 118.8}
{"angle": "C8-C9-C10", "value_degrees": 121.2}

## ClCCCc1ccco1

{"bond": "Cl1-C2", "length_angstrom": 1.792}
{"bond": "C2-C3", "length_angstrom": 1.513}
{"bond": "C3-C4", "length_angstrom": 1.530}
{"bond": "C4-C5", "length_angstrom": 1.484}
{"bond": "C5:C6", "length_angstrom": 1.357}
{"bond": "C6:C7", "length_angstrom": 1.434}
{"bond": "C7:C8", "length_angstrom": 1.353}
{"bond": "C8:O9", "length_angstrom": 1.362}
{"bond": "O9:C5", "length_angstrom": 1.366}
{"bond": "C2-H10", "length_angstrom": 1.085}
{"bond": "C2-H11", "length_angstrom": 1.087}
{"bond": "C3-H12", "length_angstrom": 1.092}
{"bond": "C3-H13", "length_angstrom": 1.090}
{"bond": "C4-H14", "length_angstrom": 1.089}
{"bond": "C4-H15", "length_angstrom": 1.091}
{"bond": "C6-H16", "length_angstrom": 1.076}
{"bond": "C7-H17", "length_angstrom": 1.075}
{"bond": "C8-H18", "length_angstrom": 1.074}

{"angle": "Cl1-C2-C3", "value_degrees": 111.4}
{"angle": "C2-C3-C4", "value_degrees": 113.4}
{"angle": "C3-C4-C5", "value_degrees": 112.4}
{"angle": "C4-C5-C6", "value_degrees": 133.7}
{"angle": "C4-C5-O9", "value_degrees": 116.4}
{"angle": "C6-C5-O9", "value_degrees": 109.9}
{"angle": "C5-C6-C7", "value_degrees": 106.5}
{"angle": "C6-C7-C8", "value_degrees": 106.0}
{"angle": "C7-C8-O9", "value_degrees": 110.6}
{"angle": "C8-O9-C5", "value_degrees": 107.0}